# Effects of one substituent (computed, gas phase, 298.15 K, ±2 kJ/mol)

## Bond dissociation enthalpy

substituent	molecule	product	bond dissociation enthalpy (kJ/mol)
fluoro	COS(=O)(=O)c1cccc(F)c1	[CH2]OS(=O)(=O)c1cccc(F)c1 + [H]	424.2
2-oxopropyl	COS(=O)(=O)c1cccc(CC(C)=O)c1	[CH2]OS(=O)(=O)c1cccc(CC(C)=O)c1 + [H]	420.8
difluoromethyl	COS(=O)(=O)c1cccc(C(F)F)c1	[CH2]OS(=O)(=O)c1cccc(C(F)F)c1 + [H]	421.5
dimethylamino	COS(=O)(=O)c1cccc(N(C)C)c1	[CH2]OS(=O)(=O)c1cccc(N(C)C)c1 + [H]	420.6
methoxycarbonyl	COC(=O)c1cccc(S(=O)(=O)OC)c1	[CH2]OS(=O)(=O)c1cccc(C(=O)OC)c1 + [H]	423.9
vinyl	C=Cc1cccc(S(=O)(=O)OC)c1	[CH2]OS(=O)(=O)c1cccc(C=C)c1 + [H]	420.9
acetoxy	COS(=O)(=O)c1cccc(OC(C)=O)c1	[CH2]OS(=O)(=O)c1cccc(OC(C)=O)c1 + [H]	423.8
carboxymethyl	COS(=O)(=O)c1cccc(CC(=O)O)c1	[CH2]OS(=O)(=O)c1cccc(CC(=O)O)c1 + [H]	424.2
acetyl	COS(=O)(=O)c1cccc(C(C)=O)c1	[CH2]OS(=O)(=O)c1cccc(C(C)=O)c1 + [H]	420.8
ethyl	CCc1cccc(S(=O)(=O)OC)c1	[CH2]OS(=O)(=O)c1cccc(CC)c1 + [H]	420.4
4-aminophenyl	COS(=O)(=O)c1cccc(-c2ccc(N)cc2)c1	[CH2]OS(=O)(=O)c1cccc(-c2ccc(N)cc2)c1 + [H]	420.9
benzyl	COS(=O)(=O)c1cccc(Cc2ccccc2)c1	[CH2]OS(=O)(=O)c1cccc(Cc2ccccc2)c1 + [H]	421.6
cyanomethyl	COS(=O)(=O)c1cccc(CC#N)c1	[CH2]OS(=O)(=O)c1cccc(CC#N)c1 + [H]	417.5
phenoxy	COS(=O)(=O)c1cccc(Oc2ccccc2)c1	[CH2]OS(=O)(=O)c1cccc(Oc2ccccc2)c1 + [H]	420.7
trifluoromethoxy	COS(=O)(=O)c1cccc(OC(F)(F)F)c1	[CH2]OS(=O)(=O)c1cccc(OC(F)(F)F)c1 + [H]	428.1
propargyl	C#CCc1cccc(S(=O)(=O)OC)c1	C#CCc1cccc(S(=O)(=O)O[CH2])c1 + [H]	420.4
trifluoromethyl	COS(=O)(=O)c1cccc(C(F)(F)F)c1	[CH2]OS(=O)(=O)c1cccc(C(F)(F)F)c1 + [H]	421.4
silyl	COS(=O)(=O)c1cccc([SiH3])c1	[CH2]OS(=O)(=O)c1cccc([SiH3])c1 + [H]	420.7
fluoromethyl	COS(=O)(=O)c1cccc(CF)c1	[CH2]OS(=O)(=O)c1cccc(CF)c1 + [H]	420.7
methoxymethyl	COCc1cccc(S(=O)(=O)OC)c1	[CH2]OS(=O)(=O)c1cccc(COC)c1 + [H]	427.1
phenyl	COS(=O)(=O)c1cccc(-c2ccccc2)c1	[CH2]OS(=O)(=O)c1cccc(-c2ccccc2)c1 + [H]	420.5
H	COS(=O)(=O)c1ccccc1	[CH2]OS(=O)(=O)c1ccccc1 + [H]	420.5
methoxy	COc1cccc(S(=O)(=O)OC)c1	[CH2]OS(=O)(=O)c1cccc(OC)c1 + [H]	420.9
methylsulfinyl	COS(=O)(=O)c1cccc(S(C)=O)c1	[CH2]OS(=O)(=O)c1cccc(S(C)=O)c1 + [H]	421.3
isopropenyl	C=C(C)c1cccc(S(=O)(=O)OC)c1	[CH2]OS(=O)(=O)c1cccc(C(=C)C)c1 + [H]	420.5
hydroxy	COS(=O)(=O)c1cccc(O)c1	[CH2]OS(=O)(=O)c1cccc(O)c1 + [H]	420.8
methyl	COS(=O)(=O)c1cccc(C)c1	[CH2]OS(=O)(=O)c1cccc(C)c1 + [H]	420.4
4-methylphenyl	COS(=O)(=O)c1cccc(-c2ccc(C)cc2)c1	[CH2]OS(=O)(=O)c1cccc(-c2ccc(C)cc2)c1 + [H]	420.4
isopropyl	COS(=O)(=O)c1cccc(C(C)C)c1	[CH2]OS(=O)(=O)c1cccc(C(C)C)c1 + [H]	420.3
amino	COS(=O)(=O)c1cccc(N)c1	[CH2]OS(=O)(=O)c1cccc(N)c1 + [H]	420.8
dimethylphosphino	COS(=O)(=O)c1cccc(P(C)C)c1	[CH2]OS(=O)(=O)c1cccc(P(C)C)c1 + [H]	420.6
cyano	COS(=O)(=O)c1cccc(C#N)c1	[CH2]OS(=O)(=O)c1cccc(C#N)c1 + [H]	425.3
methylsulfonyl	COS(=O)(=O)c1cccc(S(C)(=O)=O)c1	[CH2]OS(=O)(=O)c1cccc(S(C)(=O)=O)c1 + [H]	422.3
chloromethyl	COS(=O)(=O)c1cccc(CCl)c1	[CH2]OS(=O)(=O)c1cccc(CCl)c1 + [H]	421.8
dihydroxyboryl	COS(=O)(=O)c1cccc(B(O)O)c1	[CH2]OS(=O)(=O)c1cccc(B(O)O)c1 + [H]	420.9
trimethylsilyl	COS(=O)(=O)c1cccc([Si](C)(C)C)c1	[CH2]OS(=O)(=O)c1cccc([Si](C)(C)C)c1 + [H]	420.1
carbamoyl	COS(=O)(=O)c1cccc(C(N)=O)c1	[CH2]OS(=O)(=O)c1cccc(C(N)=O)c1 + [H]	421.2
cyclobutyl	COS(=O)(=O)c1cccc(C2CCC2)c1	[CH2]OS(=O)(=O)c1cccc(C2CCC2)c1 + [H]	420.5
aminomethyl	COS(=O)(=O)c1cccc(CN)c1	[CH2]OS(=O)(=O)c1cccc(CN)c1 + [H]	420.5
oxiranyl	COS(=O)(=O)c1cccc(C2CO2)c1	[CH2]OS(=O)(=O)c1cccc(C2CO2)c1 + [H]	420.8

substituent	molecule	product	bond dissociation enthalpy (kJ/mol)
cyanomethyl	N#CCCC(=N)C1CO1	[N]=C(CCC#N)C1CO1 + [H]	401.4
hydroxymethyl	N=C(CCO)C1CO1	[N]=C(CCO)C1CO1 + [H]	398.8
tert-butyl	CC(C)(C)CC(=N)C1CO1	CC(C)(C)CC(=[N])C1CO1 + [H]	390.2
acetamido	CC(=O)NCC(=N)C1CO1	CC(=O)NCC(=[N])C1CO1 + [H]	388.3
H	CC(=N)C1CO1	CC(=[N])C1CO1 + [H]	385.9
aminomethyl	N=C(CCN)C1CO1	[N]=C(CCN)C1CO1 + [H]	395.7

## Deprotonation enthalpy

substituent	molecule	product	deprotonation enthalpy (kJ/mol)
methoxy	COCNC(=O)COC	COC[N-]C(=O)COC	1491.8
nitroamino	COCNC(=O)CN[N+](=O)[O-]	COC[N-]C(=O)CN[N+](=O)[O-]	1415.6
methoxycarbonyl	COCNC(=O)CC(=O)OC	COC[N-]C(=O)CC(=O)OC	1474.1
carboxy	COCNC(=O)CC(=O)O	COC[N-]C(=O)CC(=O)O	1399.3
methylsulfonyl	COCNC(=O)CS(C)(=O)=O	COC[N-]C(=O)CS(C)(=O)=O	1433.3
cyano	COCNC(=O)CC#N	COC[N-]C(=O)CC#N	1442.2
acetamido	COCNC(=O)CNC(C)=O	COC[N-]C(=O)CNC(C)=O	1446.6
vinyl	C=CCC(=O)NCOC	C=CCC(=O)[N-]COC	1483.0
H	COCNC(C)=O	COC[N-]C(C)=O	1494.3
bromo	COCNC(=O)CBr	COC[N-]C(=O)CBr	1461.9
4-methylphenyl	COCNC(=O)Cc1ccc(C)cc1	COC[N-]C(=O)Cc1ccc(C)cc1	1482.0
amino	COCNC(=O)CN	COC[N-]C(=O)CN	1483.6
aminomethyl	COCNC(=O)CCN	COC[N-]C(=O)CCN	1481.1
tert-butyl	COCNC(=O)CC(C)(C)C	COC[N-]C(=O)CC(C)(C)C	1484.9
methylperoxy	COCNC(=O)COOC	COC[N-]C(=O)COOC	1488.9
mercapto	COCNC(=O)CS	COC[N-]C(=O)CS	1460.1
trifluoromethyl	COCNC(=O)CC(F)(F)F	COC[N-]C(=O)CC(F)(F)F	1453.9
acetoxy	COCNC(=O)COC(C)=O	COC[N-]C(=O)COC(C)=O	1468.9
hydroxymethyl	COCNC(=O)CCO	COC[N-]C(=O)CCO	1454.8
ethynyl	C#CCC(=O)NCOC	C#CCC(=O)[N-]COC	1482.4
nitrosooxy	COCNC(=O)CON=O	COC[N-]C(=O)CON=O	1460.5
hydroxy	COCNC(=O)CO	COC[N-]C(=O)CO	1454.9
fluoro	COCNC(=O)CF	COC[N-]C(=O)CF	1479.3
ethyl	CCCC(=O)NCOC	CCCC(=O)[N-]COC	1491.0
formyl	COCNC(=O)CC=O	COC[N-]C(=O)CC=O	1455.7
chloro	COCNC(=O)CCl	COC[N-]C(=O)CCl	1467.4
methyl	CCC(=O)NCOC	CCC(=O)[N-]COC	1492.9
isopropyl	COCNC(=O)CC(C)C	COC[N-]C(=O)CC(C)C	1483.2
nitro	COCNC(=O)C[N+](=O)[O-]	COC[N-]C(=O)C[N+](=O)[O-]	1432.9
phenyl	COCNC(=O)Cc1ccccc1	COC[N-]C(=O)Cc1ccccc1	1478.5
carbamoyl	COCNC(=O)CC(N)=O	COC[N-]C(=O)CC(N)=O	1442.9
benzyl	COCNC(=O)CCc1ccccc1	COC[N-]C(=O)CCc1ccccc1	1478.5
cyclopropyl	COCNC(=O)CC1CC1	COC[N-]C(=O)CC1CC1	1488.3
acetyl	COCNC(=O)CC(C)=O	COC[N-]C(=O)CC(C)=O	1462.3
dimethylamino	COCNC(=O)CN(C)C	COC[N-]C(=O)CN(C)C	1495.4
methylthio	COCNC(=O)CSC	COC[N-]C(=O)CSC	1479.1